**Tautomeric equilibria, calculated (isolated molecules, 298.15 K, ±0.018 eV)**

tautomer A: tautomer B; ΔH (A to B) (eV); ΔG (A to B) (eV)
CCC(CC=O)C(N)=O: CCC(C=CO)C(=N)O; 0.918; 0.949
CCC(CC=O)C(N)=O: CCC(C=CO)=C(N)O; 1.220; 1.206
CCC(CC=O)C(N)=O: CCC(CC=O)C(=N)O; 0.582; 0.602
CCC(CC=O)C(N)=O: CCC(C=CO)C(N)=O; 0.286; 0.296
CCC(CC=O)S(C)=O: CCC(C=CO)S(C)=O; 0.124; 0.143
CCC([SiH3])CC=O: CCC([SiH3])C=CO; 0.310; 0.310